Enthalpies of isomers (calculated, isolated molecules, 298.15 K):

**C9H8FNO (±2 kJ/mol)**

isomer	enthalpy above the lowest of these (kJ/mol)
C=Cc1c(F)cccc1C(N)=O	0.0
O=C1N[C@H](F)[C@H]1c1ccccc1	7.7
O=C(Cc1ccccc1)/N=C/F	19.7
COc1cc2cccc(F)c2[nH]1	29.3
C=NC(=O)Cc1ccc(F)cc1	52.9
N=C(C=O)Cc1ccc(F)cc1	55.2
Fc1ccc(C2=NOCC2)cc1	151.2

**C7H11NO2 (±0.8 kJ/mol)**

isomer	enthalpy above the lowest of these (kJ/mol)
C=CC/C(CC(=O)O)=N\C	0.0
C=CC/C(CC(=O)O)=N/C	11.7